Tautomeric equilibria, computed (gas phase, 298.15 K, from a machine-learned potential, ±1.9 kJ/mol)

tautomer A: tautomer B, ΔH (A to B) (kJ/mol), ΔG (A to B) (kJ/mol)
- C#CNC(=S)Nc1ccccc1: C#CN=C(S)Nc1ccccc1, 15.9, 15.2
- C#CNC(=S)Nc1ccccc1: C#CNC(S)=Nc1ccccc1, 33.5, 31.2
- C=C(C)NC(=S)NCC(C)=O: CC(=O)CN=C(S)N=C(C)C, 39.0, 36.5
- C=C(C)NC(=S)NCC(C)=O: C=C(O)CN=C(S)NC(=C)C, 100.9, 105.6
- C=C(C)NC(=S)NCC(C)=O: CC(O)=CNC(=S)N=C(C)C, 30.2, 29.1
- C=C(C)NC(=S)NCC(C)=O: C=C(C)N=C(S)NC=C(C)O, 70.0, 73.7
- C=C(C)NC(=S)NP(C)C: CC(C)=NC(S)=NP(C)C, 25.3, 20.7
- C=C(C)NC(=S)NP(C)C: CC(C)=NC(=S)NP(C)C, -10.6, -14.7
- C=C(C)NC(=S)NP(C)C: C=C(C)N=C(S)NP(C)C, 30.5, 29.0
- C=C(C)NC(=S)NP(C)C: C=C(C)NC(S)=NP(C)C, 33.4, 31.7
- C=C(C)NC(=S)NS(C)=O: C=C(C)N=C(S)NS(C)=O, 34.1, 31.3
- C=C(C)NC(=S)NS(C)=O: CC(C)=NC(S)=NS(C)=O, 1.7, -1.7
- C=C(C)NC(=S)NS(C)=O: CC(C)=NC(=S)NS(C)=O, -8.5, -12.1
- C=C(C)NC(=S)NS(C)=O: C=C(C)NC(S)=NS(C)=O, 12.4, 12.7